Calculated tautomers (isolated molecules, 298.15 K, from a machine-learned potential, ±0.04 eV):

tautomer A: tautomer B; ΔH (A to B) (eV); ΔG (A to B) (eV); B at equilibrium (%)
CC(C)OC(O)=CSc1nc2ccc(NN)[nH]c-2cc1=NOC#N: CC(C)OC(=O)CSc1nc2ccc(NN)nc2cc1NOC#N; -1.357; -1.368; >99
CC(C)OC(=O)CSC1=NC2=CCC(=NN)N=C2CC1=NOC#N: CC(C)OC(=O)CSc1nc2ccc(NN)nc2cc1NOC#N; -1.188; -1.181; >99
CC(C)OC(O)=CSc1nc2ccc(=NN)[nH]c2cc1NOC#N: CC(C)OC(=O)CSc1nc2ccc(NN)nc2cc1NOC#N; -1.270; -1.265; >99
CC(C)OC(O)=CSc1nc2ccc(NN)nc2cc1NOC#N: CC(C)OC(=O)CSc1nc2ccc(NN)nc2cc1NOC#N; -0.975; -0.986; >99
CC(C)OC(=O)C1C=CC=CC1=N: CC(C)OC(=O)c1ccccc1N; -1.495; -1.472; >99
CC(C)ONC(=N)c1nnns1: CC(C)ON=C(N)c1nnns1; -0.519; -0.528; >99